## Calculated tautomers (isolated molecules, 298.15 K, from a machine-learned potential, ±0.4 kcal/mol)

{"tautomer_a": "CC(=O)CC(O)C(N)=O", "tautomer_b": "CC(=O)CC(O)=C(N)O", "delta_h_a_to_b_kcal_per_mol": 24.8, "delta_g_a_to_b_kcal_per_mol": 24.7, "b_at_equilibrium": "<1"}
{"tautomer_a": "CC(=O)CC(O)C(N)=O", "tautomer_b": "CC(O)=CC(O)=C(N)O", "delta_h_a_to_b_kcal_per_mol": 30.1, "delta_g_a_to_b_kcal_per_mol": 30.6, "b_at_equilibrium": "<1"}
{"tautomer_a": "CC(=O)CC(O)C(N)=O", "tautomer_b": "C=C(O)CC(O)=C(N)O", "delta_h_a_to_b_kcal_per_mol": 37.3, "delta_g_a_to_b_kcal_per_mol": 37.4, "b_at_equilibrium": "<1"}
{"tautomer_a": "CC(=O)CC(O)C(N)=O", "tautomer_b": "CC(O)=CC(O)C(=N)O", "delta_h_a_to_b_kcal_per_mol": 25.1, "delta_g_a_to_b_kcal_per_mol": 25.6, "b_at_equilibrium": "<1"}
{"tautomer_a": "CC(=O)CC(O)C=O", "tautomer_b": "C=C(O)CC(O)C=O", "delta_h_a_to_b_kcal_per_mol": 11.4, "delta_g_a_to_b_kcal_per_mol": 12.1, "b_at_equilibrium": "<1"}
{"tautomer_a": "CC(=O)CC(O)C=O", "tautomer_b": "C=C(O)CC(=O)CO", "delta_h_a_to_b_kcal_per_mol": 8.4, "delta_g_a_to_b_kcal_per_mol": 8.9, "b_at_equilibrium": "<1"}
{"tautomer_a": "CC(=O)CC(O)C=O", "tautomer_b": "CC(O)=CC(O)C=O", "delta_h_a_to_b_kcal_per_mol": 8.3, "delta_g_a_to_b_kcal_per_mol": 8.9, "b_at_equilibrium": "<1"}
{"tautomer_a": "CC(=O)CC(O)C=O", "tautomer_b": "C=C(O)C=C(O)CO", "delta_h_a_to_b_kcal_per_mol": 15.0, "delta_g_a_to_b_kcal_per_mol": 15.4, "b_at_equilibrium": "<1"}
{"tautomer_a": "CC(=O)CC(O)F", "tautomer_b": "CC(O)=CC(O)F", "delta_h_a_to_b_kcal_per_mol": 10.6, "delta_g_a_to_b_kcal_per_mol": 10.6, "b_at_equilibrium": "<1"}
{"tautomer_a": "CC(=O)CC(O)F", "tautomer_b": "C=C(O)CC(O)F", "delta_h_a_to_b_kcal_per_mol": 12.1, "delta_g_a_to_b_kcal_per_mol": 12.6, "b_at_equilibrium": "<1"}
{"tautomer_a": "CC(=O)CC(O)O", "tautomer_b": "C=C(O)CC(O)O", "delta_h_a_to_b_kcal_per_mol": 11.0, "delta_g_a_to_b_kcal_per_mol": 11.6, "b_at_equilibrium": "<1"}
{"tautomer_a": "CC(=O)CC(O)O", "tautomer_b": "CC(O)=CC(O)O", "delta_h_a_to_b_kcal_per_mol": 9.7, "delta_g_a_to_b_kcal_per_mol": 9.7, "b_at_equilibrium": "<1"}
{"tautomer_a": "CC(=O)CC(O)S", "tautomer_b": "C=C(O)CC(O)S", "delta_h_a_to_b_kcal_per_mol": 11.4, "delta_g_a_to_b_kcal_per_mol": 11.7, "b_at_equilibrium": "<1"}
{"tautomer_a": "CC(=O)CC(O)S", "tautomer_b": "CC(O)=CC(O)S", "delta_h_a_to_b_kcal_per_mol": 8.6, "delta_g_a_to_b_kcal_per_mol": 8.8, "b_at_equilibrium": "<1"}
{"tautomer_a": "CC(=O)CC(O)S(C)=O", "tautomer_b": "C=C(O)CC(O)S(C)=O", "delta_h_a_to_b_kcal_per_mol": 12.3, "delta_g_a_to_b_kcal_per_mol": 12.9, "b_at_equilibrium": "<1"}
{"tautomer_a": "CC(=O)CC(O)S(C)=O", "tautomer_b": "CC(O)=CC(O)S(C)=O", "delta_h_a_to_b_kcal_per_mol": 6.6, "delta_g_a_to_b_kcal_per_mol": 7.5, "b_at_equilibrium": "<1"}
{"tautomer_a": "CC(=O)CC(O)[N+](=O)[O-]", "tautomer_b": "C=C(O)CC(O)=[N+]([O-])O", "delta_h_a_to_b_kcal_per_mol": 21.2, "delta_g_a_to_b_kcal_per_mol": 21.8, "b_at_equilibrium": "<1"}
{"tautomer_a": "CC(=O)CC(O)[N+](=O)[O-]", "tautomer_b": "C=C(O)C=C(O)[NH+]([O-])O", "delta_h_a_to_b_kcal_per_mol": 37.9, "delta_g_a_to_b_kcal_per_mol": 38.2, "b_at_equilibrium": "<1"}
{"tautomer_a": "CC(=O)CC(O)[N+](=O)[O-]", "tautomer_b": "C=C(O)CC(=O)[NH+]([O-])O", "delta_h_a_to_b_kcal_per_mol": 28.1, "delta_g_a_to_b_kcal_per_mol": 29.3, "b_at_equilibrium": "<1"}
{"tautomer_a": "CC(=O)CC(O)[N+](=O)[O-]", "tautomer_b": "CC(O)=CC(O)[N+](=O)[O-]", "delta_h_a_to_b_kcal_per_mol": 8.6, "delta_g_a_to_b_kcal_per_mol": 8.9, "b_at_equilibrium": "<1"}
{"tautomer_a": "CCC(O)CC(C)=O", "tautomer_b": "CCC(O)C=C(C)O", "delta_h_a_to_b_kcal_per_mol": 10.3, "delta_g_a_to_b_kcal_per_mol": 11.1, "b_at_equilibrium": "<1"}
{"tautomer_a": "CCC(O)CC(C)=O", "tautomer_b": "C=C(O)CC(O)CC", "delta_h_a_to_b_kcal_per_mol": 13.0, "delta_g_a_to_b_kcal_per_mol": 13.7, "b_at_equilibrium": "<1"}
{"tautomer_a": "COCC(=O)CC(N)O", "tautomer_b": "COCC(O)=CC(N)O", "delta_h_a_to_b_kcal_per_mol": 8.3, "delta_g_a_to_b_kcal_per_mol": 8.8, "b_at_equilibrium": "<1"}
{"tautomer_a": "COCC(=O)CC(N)O", "tautomer_b": "COC=C(O)CC(N)O", "delta_h_a_to_b_kcal_per_mol": 7.8, "delta_g_a_to_b_kcal_per_mol": 8.1, "b_at_equilibrium": "<1"}
{"tautomer_a": "COCC(O)CC(C)=O", "tautomer_b": "C=C(O)CC(O)COC", "delta_h_a_to_b_kcal_per_mol": 10.9, "delta_g_a_to_b_kcal_per_mol": 11.7, "b_at_equilibrium": "<1"}
{"tautomer_a": "COCC(O)CC(C)=O", "tautomer_b": "COCC(O)C=C(C)O", "delta_h_a_to_b_kcal_per_mol": 8.2, "delta_g_a_to_b_kcal_per_mol": 9.1, "b_at_equilibrium": "<1"}
{"tautomer_a": "CSCC(=O)CCO", "tautomer_b": "CSC=C(O)CCO", "delta_h_a_to_b_kcal_per_mol": 7.6, "delta_g_a_to_b_kcal_per_mol": 7.8, "b_at_equilibrium": "<1"}
{"tautomer_a": "CSCC(=O)CCO", "tautomer_b": "CSCC(O)=CCO", "delta_h_a_to_b_kcal_per_mol": 11.2, "delta_g_a_to_b_kcal_per_mol": 11.4, "b_at_equilibrium": "<1"}
{"tautomer_a": "O=C(CCO)CC1CO1", "tautomer_b": "OCC=C(O)CC1CO1", "delta_h_a_to_b_kcal_per_mol": 9.9, "delta_g_a_to_b_kcal_per_mol": 10.2, "b_at_equilibrium": "<1"}
{"tautomer_a": "O=C(CCO)CC1CO1", "tautomer_b": "OCCC(O)=CC1CO1", "delta_h_a_to_b_kcal_per_mol": 7.0, "delta_g_a_to_b_kcal_per_mol": 7.7, "b_at_equilibrium": "<1"}